# Computed reaction thermochemistry (isolated molecules, 298.15 K, from a machine-learned potential, ±0.7 kcal/mol)

reaction: heat of reaction (kcal/mol); ΔG (kcal/mol)
- COc1c[nH]c(Cc2ccccc2)n1 + chlorine, ClCl = COc1c[nH]c(Cc2ccc(Cl)cc2)n1 + hydrogen chloride, Cl: -29.1; -28.3
- COc1c[nH]c(Cc2ccccc2)n1 + nitric acid, O[N+](=O)[O-] = COc1c[nH]c(Cc2cccc([N+](=O)[O-])c2)n1 + water, O: -29.9; -28.2
- COc1c[nH]c(Cc2ccccc2)n1 + chlorine, ClCl = COc1c[nH]c(C(Cl)c2ccccc2)n1 + hydrogen chloride, Cl: -27.4; -26.6
- COc1c[nH]c(Cc2ccccc2)n1 + chlorine, ClCl = ClCOc1c[nH]c(Cc2ccccc2)n1 + hydrogen chloride, Cl: -31.2; -30.2
- COc1c[nH]c(NC(C)=O)n1 + water, O = acetic acid, CC(=O)O + COc1c[nH]c(N)n1: 6.5; 4.6
- COc1c[nH]c(NC(C)=O)n1 + chlorine, ClCl = CC(=O)Nc1nc(OCCl)c[nH]1 + hydrogen chloride, Cl: -31.1; -30.1
- COc1c[nH]c(NC(C)=O)n1 + methane, C = ethane, CC + COc1c[nH]c(NC=O)n1: 9.4; 9.2
- COc1c[nH]c(NC(C)=O)n1 + chlorine, ClCl = COc1nc(NC(C)=O)[nH]c1Cl + hydrogen chloride, Cl: -24.9; -24.7
- COc1c[nH]c(OC(C)=O)n1 + chlorine, ClCl = CC(=O)Oc1nc(OCCl)c[nH]1 + hydrogen chloride, Cl: -30.9; -29.9
- COc1c[nH]c(OC(C)=O)n1 + chlorine, ClCl = COc1c[nH]c(OC(=O)CCl)n1 + hydrogen chloride, Cl: -22.1; -21.2
- COc1c[nH]c(OC(C)=O)n1 + nitric acid, O[N+](=O)[O-] = COc1nc(OC(C)=O)[nH]c1[N+](=O)[O-] + water, O: -29.0; -27.3
- COc1c[nH]c(OC(C)=O)n1 + methane, C = ethane, CC + COc1c[nH]c(OC=O)n1: 10.8; 10.7